Boron nitride nanotubes (errors not measured), calculated:

- (5,0): diameter 4.0 Å, strain energy per atom above (14,0) 28.70 kJ/mol
- (6,0): diameter 4.8 Å, strain energy per atom above (14,0) 18.73 kJ/mol
- (7,0): diameter 5.6 Å, strain energy per atom above (14,0) 12.68 kJ/mol
- (8,0): diameter 6.4 Å, strain energy per atom above (14,0) 8.72 kJ/mol
- (9,0): diameter 7.2 Å, strain energy per atom above (14,0) 5.98 kJ/mol
- (10,0): diameter 8.0 Å, strain energy per atom above (14,0) 4.04 kJ/mol
- (11,0): diameter 8.8 Å, strain energy per atom above (14,0) 2.60 kJ/mol
- (12,0): diameter 9.6 Å, strain energy per atom above (14,0) 1.52 kJ/mol
- (13,0): diameter 10.4 Å, strain energy per atom above (14,0) 0.67 kJ/mol
- (14,0): diameter 11.2 Å, strain energy per atom above (14,0) 0.00 kJ/mol

Carbon nanotubes (errors not measured):

- (3,3): diameter 4.1 Å, strain energy per atom above (10,10) 10.36 kcal/mol
- (4,4): diameter 5.4 Å, strain energy per atom above (10,10) 5.22 kcal/mol
- (5,5): diameter 6.8 Å, strain energy per atom above (10,10) 3.03 kcal/mol
- (6,6): diameter 8.2 Å, strain energy per atom above (10,10) 1.79 kcal/mol
- (7,7): diameter 9.5 Å, strain energy per atom above (10,10) 1.05 kcal/mol
- (8,8): diameter 10.9 Å, strain energy per atom above (10,10) 0.57 kcal/mol
- (9,9): diameter 12.2 Å, strain energy per atom above (10,10) 0.24 kcal/mol
- (10,10): diameter 13.6 Å, strain energy per atom above (10,10) 0.00 kcal/mol